Distorted molecules: calculated positions (nm), displacements from the relaxed shape (nm), forces (kJ/mol/nm, ±9) and work on the way back, half of force times distance (kJ/mol); atoms in the order of the SMILES, hydrogens last

C=C[C@H](CC#N)OC/C=C\C#N:

{"atoms": ["C", "C", "C", "C", "C", "N", "O", "C", "C", "C", "C", "N", "H", "H", "H", "H", "H", "H", "H", "H", "H", "H"],
 "positions": [[-0.1688, 0.1005, -0.188], [-0.0929, 0.1616, -0.0841], [-0.0216, 0.0778, 0.0267], [-0.0752, 0.1624, 0.1617], [-0.0154, 0.0822, 0.2813], [0.0029, 0.0166, 0.3653], [0.1026, 0.0881, 0.0455], [0.1675, -0.0306, -0.0606], [0.1488, -0.1445, 0.0057], [0.0791, -0.2433, 0.0075], [0.0102, -0.2612, -0.1222], [-0.0721, -0.2672, -0.2316], [-0.2081, 0.1529, -0.2798], [-0.1754, -0.0136, -0.1776], [-0.0617, 0.2595, -0.0998], [-0.0635, -0.0238, 0.041], [-0.0308, 0.2465, 0.1785], [-0.186, 0.1684, 0.1653], [0.2589, 0.0009, -0.0727], [0.115, -0.0309, -0.1434], [0.2122, -0.154, 0.1077], [0.0839, -0.3357, 0.0469]],
 "displacements": [[-0.0092, 0.0034, -0.0047], [-0.0055, 0.0051, 0.0044], [0.0131, -0.0067, -0.005], [-0.001, 0.0082, 0.0002], [0.014, 0.0052, 0.004], [-0.0027, 0.0042, -0.0011], [-0.0051, 0.0049, 0.0149], [0.0064, -0.0087, -0.012], [-0.0062, 0.0063, -0.0217], [-0.0031, 0.0141, 0.0156], [0.0092, -0.0031, 0.0039], [-0.0049, -0.0096, -0.0119], [-0.0137, 0.0011, -0.01], [0.0097, -0.0057, -0.0002], [-0.0016, -0.0017, -0.0032], [0.0099, -0.0059, 0.0081], [-0.0024, -0.0066, 0.014], [-0.0037, 0.0021, -0.0008], [-0.0058, -0.0042, -0.0046], [0.0065, -0.0016, 0.0008], [0.0016, 0.0006, -0.0125], [0.0038, 0.0113, -0.0052]],
 "forces": [[1846.0, -161.0, 2216.0], [-996.0, -4116.0, -3258.0], [-7952.0, 3087.0, 2047.0], [-1367.0, -7176.0, 451.0], [-4091.0, 6768.0, -9497.0], [2351.0, -6393.0, 8324.0], [6993.0, -2213.0, -2759.0], [-2486.0, 4121.0, 2424.0], [8058.0, 2397.0, 9171.0], [-6424.0, -5676.0, -5990.0], [-8044.0, -581.0, -8821.0], [7012.0, 481.0, 9021.0], [409.0, -596.0, 1374.0], [-356.0, 1748.0, -494.0], [387.0, 1743.0, 271.0], [-129.0, 312.0, -465.0], [2301.0, 5359.0, -294.0], [814.0, -153.0, 247.0], [4637.0, 1541.0, -445.0], [-2661.0, 914.0, -4144.0], [-717.0, 846.0, -2007.0], [414.0, -2255.0, 2632.0]],
 "work": [[14.0], [14.9], [67.5], [28.7], [30.0], [21.2], [43.8], [40.4], [116.9], [76.8], [53.3], [73.2], [10.0], [6.7], [2.2], [3.4], [22.5], [1.8], [15.7], [11.0], [-12.2], [18.8]]}

Sum of the work: 660.6 kJ/mol. Energy above the relaxed shape: 726.0 kJ/mol

C=C/C=C\C=C/OC:

{"atoms": ["C", "C", "C", "C", "C", "C", "O", "C", "H", "H", "H", "H", "H", "H", "H", "H", "H", "H"],
 "positions": [[-0.1645, -0.0388, -0.3467], [-0.0937, -0.0313, -0.2697], [-0.1475, -0.0094, -0.1368], [-0.063, 0.0223, -0.0248], [0.0498, -0.0106, -0.0096], [0.1157, 0.0033, 0.1238], [0.0719, 0.0493, 0.2287], [0.134, 0.0292, 0.3779], [-0.2777, -0.016, -0.3671], [-0.1126, -0.083, -0.4522], [0.0155, -0.0732, -0.2517], [-0.2521, 0.0308, -0.1515], [-0.137, 0.054, 0.048], [0.1249, -0.0452, -0.085], [0.2107, -0.0256, 0.1396], [0.092, 0.0984, 0.4361], [0.2304, 0.0878, 0.3576], [0.1398, -0.0576, 0.3817]],
 "displacements": [[-0.0063, 0.0031, 0.0251], [-0.007, 0.0023, -0.0109], [-0.0042, -0.0171, -0.0049], [0.0139, 0.0044, -0.0101], [-0.0132, 0.0011, -0.0158], [-0.0091, 0.0015, -0.0008], [0.0115, 0.0019, -0.0061], [-0.0026, -0.0086, 0.0238], [-0.0141, 0.0017, 0.0057], [0.0005, -0.0102, 0.0127], [-0.0031, -0.0146, 0.0102], [-0.0033, -0.0021, -0.0184], [-0.0051, 0.003, -0.0244], [0.0007, 0.0014, -0.0094], [-0.019, -0.0038, 0.0022], [0.0148, 0.0156, 0.0033], [-0.0004, -0.0041, 0.0132], [-0.0172, 0.0089, 0.0028]],
 "forces": [[-22454.0, -3814.0, -32785.0], [24109.0, 232.0, 29088.0], [715.0, 2936.0, 1186.0], [-18300.0, 2681.0, -4304.0], [17331.0, -3317.0, 5936.0], [-69.0, -1960.0, -6377.0], [-4484.0, 3068.0, 6780.0], [2720.0, 13256.0, -7541.0], [2242.0, -359.0, 1095.0], [-1829.0, 1171.0, 1803.0], [-1894.0, 1043.0, -1471.0], [946.0, -491.0, 1223.0], [954.0, 288.0, 1004.0], [-978.0, 218.0, 646.0], [3598.0, -1454.0, -705.0], [-2826.0, 1441.0, 2279.0], [-515.0, -1622.0, 414.0], [734.0, -13316.0, 1730.0]],
 "work": [[346.6], [242.6], [29.5], [99.6], [163.1], [-1.4], [43.5], [150.3], [13.0], [-5.0], [12.2], [12.3], [14.2], [3.2], [32.2], [5.9], [-6.2], [63.1]]}

Sum of the work: 1218.9 kJ/mol. Energy above the relaxed shape: 1094.9 kJ/mol

Nc1ccc(C[C@H](F)CO)cc1:

{"atoms": ["N", "C", "C", "C", "C", "C", "C", "F", "C", "O", "C", "C", "H", "H", "H", "H", "H", "H", "H", "H", "H", "H", "H", "H"],
 "positions": [[0.2315, 0.0242, -0.3243], [0.1834, 0.0154, -0.1862], [0.151, -0.0979, -0.1247], [0.0707, -0.0958, -0.0161], [0.0397, 0.034, 0.0498], [-0.0304, 0.0248, 0.1884], [-0.1903, 0.0384, 0.151], [-0.2543, 0.0497, 0.2759], [-0.2377, -0.1006, 0.1069], [-0.2172, -0.2, 0.1578], [0.0646, 0.1528, -0.0165], [0.143, 0.1328, -0.1239], [0.3021, 0.1028, -0.3437], [0.3032, -0.0634, -0.331], [0.1708, -0.2027, -0.174], [0.0626, -0.1965, 0.0328], [-0.0008, 0.1144, 0.246], [-0.0112, -0.0586, 0.2261], [-0.2076, 0.1291, 0.0898], [-0.1936, -0.0965, -0.0045], [-0.3588, -0.0683, 0.0774], [-0.2623, -0.1939, 0.2478], [0.0478, 0.2407, 0.0438], [0.1689, 0.2493, -0.1883]],
 "displacements": [[-0.0104, -0.0001, -0.0017], [0.0036, -0.0104, 0.0113], [0.0036, -0.0045, 0.0079], [-0.0095, -0.0043, -0.005], [-0.0036, 0.0054, 0.0005], [0.0031, -0.0053, 0.0098], [-0.0071, 0.001, -0.0038], [-0.0081, -0.0011, -0.0035], [0.005, -0.0156, 0.0181], [-0.0021, 0.0033, -0.0034], [-0.0113, 0.0056, -0.0003], [-0.0001, -0.0137, 0.0138], [0.0087, -0.0052, 0.0005], [0.0063, -0.0055, 0.0095], [-0.0041, -0.0149, 0.0037], [0.007, -0.0114, -0.0047], [0.0044, -0.0021, 0.0072], [0.0011, 0.0011, -0.0105], [0.001, 0.0029, -0.0067], [0.0056, 0.001, 0.0057], [-0.0084, 0.0016, -0.0003], [-0.0095, -0.0016, -0.0011], [-0.0015, -0.0013, 0.015], [0.0015, 0.0093, -0.0017]],
 "forces": [[3787.0, -2202.0, 651.0], [570.0, 3752.0, -2390.0], [-171.0, -4675.0, -1724.0], [42.0, 1192.0, 3279.0], [-984.0, -3774.0, 837.0], [-2778.0, 8406.0, -5769.0], [2737.0, -1669.0, 2856.0], [-295.0, 819.0, 423.0], [-5208.0, 17946.0, -14914.0], [2122.0, -14367.0, 11216.0], [266.0, -1914.0, 2437.0], [1613.0, 5736.0, -4542.0], [-1659.0, -1032.0, 886.0], [-2208.0, 2244.0, -172.0], [-76.0, 2098.0, 901.0], [-631.0, 1325.0, -39.0], [-194.0, -728.0, 69.0], [1413.0, -6645.0, 3552.0], [-259.0, -955.0, 118.0], [-798.0, -490.0, 1668.0], [2163.0, -1089.0, 795.0], [1044.0, -900.0, -1068.0], [-22.0, 556.0, -735.0], [-474.0, -3635.0, 1664.0]],
 "work": [[20.1], [32.0], [-3.4], [11.0], [8.2], [54.8], [16.0], [0.0], [288.0], [45.0], [7.2], [70.7], [4.3], [13.9], [13.8], [9.7], [-0.6], [21.5], [1.9], [-2.3], [10.1], [3.7], [5.9], [18.7]]}

Sum of the work: 650.2 kJ/mol. Energy above the relaxed shape: 613.6 kJ/mol

CC[C@H](Cl)CCF:

{"atoms": ["C", "C", "C", "Cl", "C", "C", "F", "H", "H", "H", "H", "H", "H", "H", "H", "H", "H"],
 "positions": [[-0.1639, -0.0638, 0.1859], [-0.1214, -0.0468, 0.0368], [0.0101, 0.0221, 0.0216], [0.0176, 0.1746, 0.0949], [0.0528, 0.0226, -0.1287], [0.1895, 0.0601, -0.1534], [0.2811, -0.0307, -0.0917], [-0.1707, 0.034, 0.2357], [-0.0811, -0.1203, 0.2493], [-0.2519, -0.1106, 0.2006], [-0.1967, 0.0143, -0.0133], [-0.1179, -0.1446, -0.0011], [0.0878, -0.0304, 0.0795], [0.0533, -0.0821, -0.1759], [-0.01, 0.0849, -0.1818], [0.2185, 0.0649, -0.2492], [0.2107, 0.1654, -0.1074]],
 "displacements": [[-0.0033, -0.0015, -0.0028], [0.001, 0.001, -0.0054], [-0.004, 0.0077, 0.0014], [0.0018, -0.0079, 0.009], [-0.0007, 0.0044, -0.0023], [-0.0057, -0.0037, -0.0034], [-0.0018, -0.005, -0.0024], [-0.0029, -0.0008, -0.0012], [0.0049, 0.0008, 0.0069], [0.0048, 0.002, 0.0019], [0.0004, 0.0028, -0.0023], [0.0023, 0.0017, 0.0041], [-0.002, 0.0083, 0.0017], [0.0113, 0.0004, -0.0089], [0.0047, 0.0009, -0.0011], [-0.0002, -0.0007, 0.0071], [-0.0029, 0.0034, -0.0006]],
 "forces": [[4562.0, 1399.0, 768.0], [-1104.0, 977.0, 2231.0], [1675.0, -2650.0, -1196.0], [-271.0, 2385.0, 489.0], [170.0, -3177.0, 1070.0], [2204.0, 2714.0, 4514.0], [-803.0, 496.0, -275.0], [-22.0, -199.0, -237.0], [-1502.0, 885.0, -1417.0], [-2775.0, -1661.0, 136.0], [-153.0, -251.0, -181.0], [168.0, -1088.0, -1043.0], [-337.0, -376.0, -506.0], [-912.0, 1062.0, 994.0], [-1427.0, 1223.0, -1226.0], [662.0, -11.0, -3511.0], [-132.0, -1729.0, -608.0]],
 "work": [[9.7], [6.1], [14.4], [7.5], [8.3], [19.0], [0.2], [-0.3], [8.2], [8.2], [0.2], [2.9], [1.7], [9.4], [2.1], [12.5], [2.6]]}

Sum of the work: 112.5 kJ/mol. Energy above the relaxed shape: 111.0 kJ/mol

CC(=O)O/C=C/N=[N+]=[N-]:

{"atoms": ["C", "C", "O", "O", "C", "C", "N", "N", "N", "H", "H", "H", "H", "H"],
 "positions": [[0.037, 0.0023, 0.2895], [-0.0463, 0.022, 0.1709], [-0.1824, 0.0414, 0.1563], [0.0118, -0.0069, 0.0577], [-0.0664, 0.0049, -0.0564], [0.0058, -0.001, -0.1934], [-0.049, -0.0144, -0.2928], [0.0326, 0.0042, -0.4033], [0.0695, 0.0076, -0.5062], [0.0772, -0.1232, 0.2966], [0.1343, 0.0674, 0.2851], [-0.0159, -0.0127, 0.3798], [-0.1478, 0.0529, -0.0502], [0.1204, -0.0225, -0.188]],
 "displacements": [[0.0007, 0.019, -0.002], [0.0056, 0.0155, -0.002], [-0.0132, 0.0104, -0.0187], [-0.0089, -0.0023, -0.0002], [-0.0189, -0.0092, 0.0038], [-0.0138, -0.0019, -0.0191], [-0.0005, -0.0348, 0.0035], [0.0125, -0.0016, -0.0054], [-0.0023, 0.0122, -0.0079], [-0.0016, -0.0065, 0.0106], [0.0155, 0.013, -0.005], [0.0058, -0.0072, -0.0025], [0.0044, 0.0142, 0.0025], [-0.0045, 0.0016, -0.0116]],
 "forces": [[3272.0, -3023.0, 20.0], [-8182.0, -235.0, -1843.0], [6557.0, -346.0, 2542.0], [1518.0, 145.0, -1293.0], [7926.0, -2653.0, -5335.0], [8536.0, 528.0, 20303.0], [-6697.0, -987.0, -16898.0], [-3682.0, -112.0, 5238.0], [1699.0, -175.0, -3961.0], [-713.0, 3362.0, -1104.0], [-1987.0, -1198.0, 500.0], [-653.0, 1358.0, 924.0], [-5916.0, 2813.0, 534.0], [-1678.0, 524.0, 372.0]],
 "work": [[27.6], [22.9], [68.8], [6.8], [72.8], [253.3], [10.7], [37.1], [-12.6], [16.2], [24.4], [7.9], [-7.6], [-2.0]]}

Sum of the work: 526.3 kJ/mol. Energy above the relaxed shape: 580.6 kJ/mol

N#C[C@H](CC(F)F)c1ccc(Cl)cc1:

{"atoms": ["N", "C", "C", "C", "C", "F", "F", "C", "C", "C", "C", "Cl", "C", "C", "H", "H", "H", "H", "H", "H", "H", "H"],
 "positions": [[-0.0557, 0.0623, 0.3231], [-0.0125, 0.0195, 0.2246], [0.0459, -0.0292, 0.0992], [0.1668, 0.0577, 0.0609], [0.2755, 0.0553, 0.1651], [0.3301, -0.0978, 0.1835], [0.3801, 0.1303, 0.1227], [-0.056, -0.0316, -0.0129], [-0.0385, -0.1219, -0.1175], [-0.126, -0.1236, -0.2253], [-0.2319, -0.0337, -0.2277], [-0.3416, -0.0352, -0.3612], [-0.2513, 0.0568, -0.1242], [-0.1629, 0.0573, -0.0169], [0.0809, -0.1309, 0.1174], [0.135, 0.1608, 0.0458], [0.2088, 0.0207, -0.0325], [0.2447, 0.0915, 0.2631], [0.0439, -0.1921, -0.115], [-0.1131, -0.1937, -0.3063], [-0.3346, 0.1253, -0.1274], [-0.1786, 0.1268, 0.0645]],
 "displacements": [[0.0, 0.0, 0.0], [0.0, 0.0, 0.0], [0.0, 0.0, 0.0], [0.0, 0.0, 0.0], [0.0, 0.0, 0.0], [0.0091, -0.0255, 0.0031], [0.0, 0.0, 0.0], [0.0, 0.0, 0.0], [0.0, 0.0, 0.0], [0.0, 0.0, 0.0], [0.0, 0.0, 0.0], [0.0, 0.0, 0.0], [0.0, 0.0, 0.0], [0.0, 0.0, 0.0], [0.0, 0.0, 0.0], [0.0, 0.0, 0.0], [0.0, 0.0, 0.0], [0.0, 0.0, 0.0], [0.0, 0.0, 0.0], [0.0, 0.0, 0.0], [0.0, 0.0, 0.0], [0.0, 0.0, 0.0]],
 "forces": [[37.0, -19.0, -68.0], [-25.0, 31.0, 64.0], [-41.0, -57.0, 20.0], [301.0, -766.0, 89.0], [1353.0, -1837.0, -179.0], [-1544.0, 4071.0, -516.0], [-459.0, -915.0, 349.0], [10.0, 17.0, -10.0], [4.0, -21.0, -24.0], [2.0, 14.0, 15.0], [4.0, -1.0, 15.0], [2.0, 2.0, 3.0], [-11.0, -2.0, -19.0], [-4.0, 19.0, 10.0], [47.0, 17.0, 5.0], [98.0, 62.0, 104.0], [-25.0, 20.0, -19.0], [258.0, -633.0, 162.0], [-3.0, 5.0, 1.0], [5.0, -9.0, -4.0], [-2.0, -2.0, -2.0], [-7.0, 2.0, 1.0]],
 "work": [[0.0], [0.0], [0.0], [0.0], [0.0], [59.7], [0.0], [0.0], [0.0], [0.0], [0.0], [0.0], [0.0], [0.0], [0.0], [0.0], [0.0], [0.0], [0.0], [0.0], [0.0], [0.0]]}

Sum of the work: 59.7 kJ/mol. Energy above the relaxed shape: 78.1 kJ/mol